# Effects of one substituent, calculated (isolated molecules, 298.15 K, ±0.5 kcal/mol)

## Bond dissociation enthalpy

substituent,molecule,product,bond dissociation enthalpy (kcal/mol)
ethynyl,C#Cc1cc2ccc(C=C)cc2o1,C#Cc1cc2[c]cc(C=C)cc2o1 + [H],113.5
isopropyl,C=Cc1ccc2cc(C(C)C)oc2c1,C=Cc1c[c]c2cc(C(C)C)oc2c1 + [H],113.2
carboxy,C=Cc1ccc2cc(C(=O)O)oc2c1,C=Cc1c[c]c2cc(C(=O)O)oc2c1 + [H],113.7
hydroxymethyl,C=Cc1ccc2cc(CO)oc2c1,C=Cc1c[c]c2cc(CO)oc2c1 + [H],113.4
dimethylamino,C=Cc1ccc2cc(N(C)C)oc2c1,C=Cc1c[c]c2cc(N(C)C)oc2c1 + [H],113.3
phenyl,C=Cc1ccc2cc(-c3ccccc3)oc2c1,C=Cc1c[c]c2cc(-c3ccccc3)oc2c1 + [H],113.3
mercapto,C=Cc1ccc2cc(S)oc2c1,C=Cc1c[c]c2cc(S)oc2c1 + [H],113.5
carbamoyl,C=Cc1ccc2cc(C(N)=O)oc2c1,C=Cc1c[c]c2cc(C(N)=O)oc2c1 + [H],113.7

## Deprotonation enthalpy

substituent,molecule,product,deprotonation enthalpy (kcal/mol)
dimethylamino,CSCC(=O)C(=O)CN(C)C,CSCC(=O)C(=O)[CH-]N(C)C,348.6
4-nitrophenyl,CSCC(=O)C(=O)Cc1ccc([N+](=O)[O-])cc1,CSCC(=O)C(=O)[CH-]c1ccc([N+](=O)[O-])cc1,324.6
4-methoxyphenyl,COc1ccc(CC(=O)C(=O)CSC)cc1,COc1ccc([CH-]C(=O)C(=O)CSC)cc1,340.0
H,CSCC(=O)C(C)=O,[CH2-]C(=O)C(=O)CSC,352.3
4-(trifluoromethyl)phenyl,CSCC(=O)C(=O)Cc1ccc(C(F)(F)F)cc1,CSCC(=O)C(=O)[CH-]c1ccc(C(F)(F)F)cc1,330.5
amino,CSCC(=O)C(=O)CN,CSCC(=O)C(=O)[CH-]N,346.9

substituent,molecule,product,deprotonation enthalpy (kcal/mol)
mercapto,Nc1cc(S)[nH]n1,Nc1cc(S)[n-]n1,348.5
chloro,Nc1cc(Cl)[nH]n1,Nc1cc(Cl)[n-]n1,345.0
methylthio,CSc1cc(N)n[nH]1,CSc1cc(N)n[n-]1,349.2
nitro,Nc1cc([N+](=O)[O-])[nH]n1,Nc1cc([N+](=O)[O-])[n-]n1,334.0
methylsulfonyl,CS(=O)(=O)c1cc(N)n[nH]1,CS(=O)(=O)c1cc(N)n[n-]1,336.2
cyclopropyl,Nc1cc(C2CC2)[nH]n1,Nc1cc(C2CC2)[n-]n1,354.3
ethynyl,C#Cc1cc(N)n[nH]1,C#Cc1cc(N)n[n-]1,347.7
carboxy,Nc1cc(C(=O)O)[nH]n1,Nc1cc(C(=O)O)[n-]n1,344.7